Molecules relaxed and distorted: calculated positions (Å); atoms in the order of the SMILES, hydrogens last

O=C(Cc1ccc([N+](=O)[O-])cc1)O/N=C\Cl

Relaxed:
atom x y z
O1 1.578 -2.425 1.683
C2 1.608 -1.266 1.415
C3 0.699 -0.189 1.957
C4 -0.360 0.166 0.943
C5 -1.565 -0.535 0.921
C6 -2.541 -0.235 -0.019
C7 -2.287 0.773 -0.935
N8 -3.316 1.103 -1.929
O9 -3.070 1.997 -2.723
O10 -4.356 0.460 -1.900
C11 -1.096 1.482 -0.946
C12 -0.132 1.169 0.000
O13 2.472 -0.681 0.517
N14 3.324 -1.611 -0.080
C15 4.054 -1.069 -0.965
Cl16 4.044 0.579 -1.437
H17 0.247 -0.580 2.865
H18 1.295 0.690 2.201
H19 -1.742 -1.319 1.645
H20 -3.481 -0.763 -0.052
H21 -0.942 2.256 -1.681
H22 0.810 1.702 0.004
H23 4.757 -1.703 -1.482

7.514 eV higher:
atom x y z
O1 1.578 -2.544 1.770
C2 1.647 -1.195 1.392
C3 0.513 -0.202 1.930
C4 -0.409 0.155 0.857
C5 -1.428 -0.436 0.949
C6 -2.599 -0.239 -0.012
C7 -2.404 0.730 -0.996
N8 -3.401 1.024 -1.952
O9 -3.147 2.048 -2.715
O10 -4.287 0.483 -1.814
C11 -1.041 1.523 -0.852
C12 -0.135 1.238 -0.023
O13 2.325 -0.711 0.437
N14 3.291 -1.578 -0.083
C15 4.152 -1.119 -1.002
Cl16 4.021 0.529 -1.338
H17 0.254 -0.419 2.934
H18 1.196 0.592 2.174
H19 -1.740 -1.304 1.726
H20 -3.453 -0.812 -0.079
H21 -0.928 2.391 -1.578
H22 0.750 1.662 -0.038
H23 4.751 -1.760 -1.486

N#CCC1=NCCO1

0.767 eV higher:
atom x y z
N1 -1.398 -1.128 3.140
C2 -0.569 -0.693 2.534
C3 0.611 -0.220 1.801
C4 0.302 -0.018 0.370
N5 0.975 -0.667 -0.536
C6 0.444 -0.092 -1.851
C7 -0.769 0.652 -1.386
O8 -0.631 0.802 0.018
H9 1.490 -0.918 1.955
H10 0.887 0.842 2.238
H11 0.058 -0.941 -2.447
H12 1.202 0.522 -2.343
H13 -0.842 1.783 -1.760
H14 -1.730 0.206 -1.586

Relaxed:
atom x y z
N1 -1.427 -1.151 3.106
C2 -0.519 -0.724 2.533
C3 0.635 -0.190 1.809
C4 0.354 -0.037 0.350
N5 0.990 -0.618 -0.578
C6 0.401 -0.125 -1.833
C7 -0.817 0.702 -1.390
O8 -0.652 0.814 0.043
H9 1.483 -0.858 1.928
H10 0.889 0.781 2.235
H11 0.128 -0.964 -2.467
H12 1.145 0.471 -2.360
H13 -0.850 1.704 -1.803
H14 -1.761 0.195 -1.574

OCC/C=C/C=C/C=C\[SiH3]

Relaxed:
atom x y z
O1 -2.795 3.644 1.355
C2 -1.664 3.271 2.132
C3 -0.507 3.040 1.177
C4 -0.760 1.903 0.242
C5 0.019 0.815 0.149
C6 -0.253 -0.284 -0.751
C7 0.523 -1.382 -0.857
C8 0.231 -2.467 -1.767
C9 0.980 -3.578 -1.929
Si10 2.549 -3.988 -1.022
H11 -3.549 3.731 1.938
H12 -1.405 4.063 2.840
H13 -1.867 2.355 2.695
H14 0.400 2.856 1.756
H15 -0.357 3.962 0.610
H16 -1.645 1.974 -0.380
H17 0.906 0.735 0.771
H18 -1.138 -0.203 -1.374
H19 1.407 -1.460 -0.233
H20 -0.670 -2.346 -2.362
H21 0.633 -4.296 -2.665
H22 2.749 -5.449 -1.055
H23 2.492 -3.549 0.386
H24 3.722 -3.346 -1.652

4.441 eV higher:
atom x y z
O1 -2.742 3.664 1.191
C2 -1.569 3.288 2.108
C3 -0.453 3.100 1.213
C4 -0.808 1.829 0.407
C5 -0.070 0.810 0.179
C6 -0.015 -0.244 -0.801
C7 0.532 -1.398 -0.732
C8 0.250 -2.431 -1.875
C9 1.004 -3.562 -2.028
Si10 2.425 -4.004 -1.130
H11 -3.410 3.618 1.936
H12 -1.473 4.032 2.821
H13 -1.999 2.494 2.748
H14 0.461 2.719 1.783
H15 -0.289 3.880 0.476
H16 -1.592 1.991 -0.375
H17 1.019 0.878 0.819
H18 -1.033 -0.021 -1.572
H19 1.578 -1.569 -0.236
H20 -0.588 -2.278 -2.418
H21 0.577 -4.471 -2.688
H22 2.725 -5.500 -0.863
H23 2.462 -3.543 0.539
H24 3.821 -3.532 -1.781

Br[C@H]1C[C@@H]1c1ccncc1

3.857 eV higher:
atom x y z
Br1 -1.007 -1.839 -3.566
C2 -0.099 -1.245 -1.790
C3 1.059 -0.352 -1.965
C4 -0.125 0.093 -1.399
C5 -0.039 0.317 0.118
C6 -1.183 -0.317 0.888
C7 -1.147 -0.118 2.308
N8 -0.320 0.714 3.030
C9 0.505 1.283 2.135
C10 0.872 1.164 0.844
H11 0.044 -2.101 -1.032
H12 2.076 -0.500 -1.119
H13 1.389 -0.022 -3.079
H14 -0.771 0.804 -1.900
H15 -2.038 -0.925 0.575
H16 -1.916 -0.460 2.918
H17 1.354 1.890 2.776
H18 1.498 1.599 0.265

Relaxed:
atom x y z
Br1 -1.030 -1.757 -3.402
C2 -0.034 -1.286 -1.845
C3 1.135 -0.362 -1.970
C4 -0.136 0.102 -1.302
C5 -0.190 0.306 0.173
C6 -1.188 -0.282 0.946
C7 -1.209 -0.047 2.315
N8 -0.322 0.723 2.951
C9 0.630 1.286 2.203
C10 0.737 1.110 0.828
H11 0.027 -2.109 -1.152
H12 1.991 -0.574 -1.343
H13 1.358 0.034 -2.948
H14 -0.742 0.782 -1.886
H15 -1.933 -0.918 0.489
H16 -1.973 -0.500 2.933
H17 1.343 1.906 2.730
H18 1.536 1.588 0.277

N#C[C@](O)(CF)Cc1ccncc1

0.488 eV higher:
atom x y z
N1 2.330 1.525 1.279
C2 1.178 1.512 0.949
C3 -0.165 1.524 0.435
O4 -0.251 1.891 -0.968
C5 -0.982 2.643 1.101
F6 -1.027 2.432 2.449
C7 -0.830 0.181 0.722
C8 -0.187 -0.928 -0.101
C9 0.901 -1.590 0.462
C10 1.546 -2.592 -0.342
N11 1.108 -2.935 -1.584
C12 0.007 -2.279 -2.072
C13 -0.631 -1.280 -1.339
H14 0.171 1.195 -1.449
H15 -1.997 2.699 0.711
H16 -0.472 3.632 0.952
H17 -0.767 -0.009 1.824
H18 -1.877 0.298 0.446
H19 1.386 -1.420 1.392
H20 2.393 -3.111 -0.006
H21 -0.349 -2.545 -3.055
H22 -1.481 -0.780 -1.779

Relaxed:
atom x y z
N1 2.297 1.532 1.300
C2 1.205 1.548 0.921
C3 -0.192 1.541 0.427
O4 -0.236 1.877 -0.940
C5 -0.977 2.657 1.107
F6 -1.043 2.419 2.461
C7 -0.834 0.173 0.712
C8 -0.177 -0.929 -0.067
C9 0.939 -1.606 0.419
C10 1.533 -2.583 -0.370
N11 1.101 -2.921 -1.588
C12 0.032 -2.270 -2.049
C13 -0.635 -1.279 -1.336
H14 0.194 1.176 -1.441
H15 -1.985 2.669 0.698
H16 -0.491 3.614 0.939
H17 -0.776 -0.018 1.783
H18 -1.885 0.255 0.433
H19 1.346 -1.376 1.395
H20 2.399 -3.120 -0.007
H21 -0.313 -2.557 -3.033
H22 -1.507 -0.798 -1.760

COCCSSCC(F)(F)F

Relaxed:
atom x y z
C1 -1.725 -0.797 -1.622
O2 -0.778 -1.270 -0.690
C3 0.529 -1.210 -1.209
C4 1.500 -1.817 -0.226
S5 1.493 -1.067 1.429
S6 1.864 0.888 1.033
C7 0.199 1.577 0.837
C8 -0.372 2.128 2.119
F9 -1.593 2.640 1.892
F10 -0.500 1.198 3.064
F11 0.380 3.112 2.619
H12 -2.700 -0.854 -1.149
H13 -1.519 0.243 -1.901
H14 -1.724 -1.407 -2.529
H15 0.588 -1.766 -2.154
H16 0.808 -0.170 -1.422
H17 1.247 -2.862 -0.041
H18 2.508 -1.768 -0.635
H19 -0.466 0.805 0.458
H20 0.260 2.399 0.125

0.277 eV higher:
atom x y z
C1 -1.725 -0.797 -1.622
O2 -0.778 -1.270 -0.690
C3 0.529 -1.210 -1.209
C4 1.500 -1.817 -0.226
S5 1.494 -1.127 1.296
S6 1.864 0.888 1.033
C7 0.199 1.577 0.837
C8 -0.372 2.128 2.119
F9 -1.593 2.640 1.892
F10 -0.500 1.198 3.064
F11 0.380 3.112 2.619
H12 -2.700 -0.854 -1.149
H13 -1.519 0.243 -1.901
H14 -1.724 -1.407 -2.529
H15 0.588 -1.766 -2.154
H16 0.808 -0.170 -1.422
H17 1.247 -2.862 -0.041
H18 2.508 -1.768 -0.635
H19 -0.466 0.805 0.458
H20 0.260 2.399 0.125